Reaction thermochemistry, calculated (gas phase, 298.15 K, ±0.04 eV)

reaction,type,ΔH (eV)
C#Cc1cccc(S(=O)(=O)NCS(C)(=O)=O)c1 + O[N+](=O)[O-] -> C#Cc1cccc(S(=O)(=O)NCS(C)(=O)=O)c1[N+](=O)[O-] + O,nitration of the aromatic ring with nitric acid,-0.946
C#Cc1cccc(S(=O)(=O)NCS(C)(=O)=O)c1 + ClCl -> C#Cc1cccc(S(=O)(=O)NC(Cl)S(C)(=O)=O)c1 + Cl,chlorination of a saturated carbon,-1.140
C#Cc1cccc(S(=O)(=O)NCS(C)(=O)=O)c1 + ClCl -> C#Cc1cccc(S(=O)(=O)NCS(C)(=O)=O)c1Cl + Cl,chlorination of the aromatic ring,-1.104
C#Cc1cccc(S(=O)(=O)NCS(C)(=O)=O)c1 + [H][H] -> C=Cc1cccc(S(=O)(=O)NCS(C)(=O)=O)c1,hydrogenation of the C#C bond to C=C,-1.812
C#Cc1cccc(S(=O)(=O)NCS(C)(=O)=O)c1 + C -> C#C + Cc1cccc(S(=O)(=O)NCS(C)(=O)=O)c1,exchange of groups with methane,0.292
C#Cc1cccc(S(=O)(=O)NCS(C)(=O)=O)c1 + ClCl -> C#Cc1ccc(Cl)c(S(=O)(=O)NCS(C)(=O)=O)c1 + Cl,chlorination of the aromatic ring,-1.143
C#Cc1cccc(S(=O)(=O)NCS(C)(=O)=O)c1 + ClCl -> C#Cc1cccc(S(=O)(=O)NCS(=O)(=O)CCl)c1 + Cl,chlorination of a saturated carbon,-0.980
C#Cc1cccc(S(=O)(=O)NCS(C)(=O)=O)c1 + O[N+](=O)[O-] -> C#Cc1ccc([N+](=O)[O-])c(S(=O)(=O)NCS(C)(=O)=O)c1 + O,nitration of the aromatic ring with nitric acid,-1.014
CC(=O)OC1CC(Cl)OC1=O + ClCl -> O=C(CCl)OC1CC(Cl)OC1=O + Cl,chlorination of a saturated carbon,-0.961
CC(=O)OC1CC(Cl)OC1=O -> CC(=O)OC1C=COC1=O + Cl,loss of hydrogen chloride,0.717
CC(=O)OC1CC(Cl)OC1=O + O -> CC(=O)OC1CC(O)OC1=O + Cl,exchange of chlorine for hydroxyl,-0.145
CC(=O)OC1CC(Cl)OC1=O + C -> CC + O=COC1CC(Cl)OC1=O,exchange of groups with methane,0.463
CC(=O)OC1CC(Cl)OC1=O + O -> CC(=O)O + O=C1OC(Cl)CC1O,hydrolysis of the C(=O)-O bond,0.022
CC(=O)OC1CC(Cl)OC1=O + ClCl -> CC(=O)OC1C(=O)OC(Cl)C1Cl + Cl,chlorination of a saturated carbon,-1.156